## Calculated reaction thermochemistry (gas phase, 298.15 K, ±0.6 kcal/mol)

reaction	type	heat of reaction (kcal/mol)	Gibbs energy of reaction (kcal/mol)
CSc1ccc(C#N)s1 + methane, C → hydrogen cyanide, C#N + CSc1ccc(C)s1	exchange of groups with methane	6.9	5.9
CCC1CC1C(N)=O + chlorine, ClCl → NC(=O)C1CC1CCCl + hydrogen chloride, Cl	chlorination of a saturated carbon	-28.7	-27.9